A distorted molecule: computed positions (bohr) and forces (hartree/bohr, ±0.00018); atoms in the order of the SMILES, hydrogens last

C=C[C@@H](O/C=C\CC(=O)O)C(F)F:

Energy above the relaxed shape: 0.0121 hartree

23
positions, forces
C 6.539 -1.826 1.233 0.0331 -0.0368 -0.0239
C 4.829 -0.070 1.523 -0.0056 0.0055 0.0056
C 3.275 0.908 -0.536 -0.0137 -0.0039 -0.0292
O 0.646 0.677 -0.087 -0.0191 -0.0064 0.0070
C -0.321 -1.751 -0.117 0.0158 0.0023 -0.0016
C -2.769 -2.269 0.114 -0.0042 0.0340 0.0087
C -4.775 -0.248 0.599 0.0257 -0.0108 -0.0404
C -7.248 -0.882 -0.657 0.0153 0.0090 0.0096
O -7.716 -2.879 -1.595 -0.0107 -0.0075 -0.0071
O -8.853 1.088 -0.537 -0.0007 -0.0015 -0.0009
C 3.596 3.679 -1.050 0.0472 -0.0074 0.0296
F 3.340 4.988 1.150 0.0027 0.0020 -0.0092
F 6.059 4.047 -1.941 -0.0274 0.0012 0.0082
H 6.895 -2.697 -0.668 -0.0044 0.0109 0.0197
H 7.769 -2.546 2.735 -0.0096 0.0058 -0.0038
H 4.464 0.709 3.327 -0.0027 0.0088 0.0167
H 3.675 0.006 -2.363 0.0055 -0.0040 0.0043
H 1.120 -3.213 -0.314 -0.0058 0.0020 -0.0003
H -3.335 -4.170 0.157 -0.0054 -0.0210 -0.0021
H -4.061 1.571 -0.073 -0.0045 -0.0009 -0.0002
H -5.069 -0.035 2.535 -0.0080 0.0034 0.0354
H -10.394 0.548 -1.332 -0.0043 -0.0008 -0.0018
H 2.276 4.322 -2.358 -0.0190 0.0161 -0.0243